Computed enthalpies of isomers (gas phase, 298.15 K):

**C8H16OS2 (±0.02 eV)**

isomer	ΔH relative to the lowest isomer listed (eV)
C[C@H]1C[C@@H](CO)CCS[C@H]1S	0.000
CCO[C@H]1CSC[C@@H](SC)C1	0.171
CO[C@H]1CCSCCC[C@H]1S	0.551

**C5H9NO4 (±0.02 eV)**

isomer	ΔH relative to the lowest isomer listed (eV)
NC(=O)C[C@H](CO)C(=O)O	0.000
CC(=O)NC[C@H](O)C(=O)O	0.021
COC(=O)C[C@H](N)C(=O)O	0.366
COC(=O)[C@H](CN)C(=O)O	0.476
CO[C@H](CC(N)=O)C(=O)O	0.551
O=C[C@H](CO)C(=O)NCO	1.188
COC(=O)CCC[N+](=O)[O-]	3.492
CC(=O)C[C@H](CO)[N+](=O)[O-]	3.804
O=CC[C@H](CCO)[N+](=O)[O-]	4.169
O=C[C@H](CCO)C[N+](=O)[O-]	4.222
CO[C@H](CC=O)C[N+](=O)[O-]	4.609
COCC[C@H](C=O)[N+](=O)[O-]	4.738

**C9H12O2 (±0.02 eV)**

isomer	ΔH relative to the lowest isomer listed (eV)
O=C(O)CC1=C[C@H]2CC[C@@H]1C2	0.000
C=C(C)/C=C/C=C/C(=O)OC	0.935
c1cc2c(o1)CCCCOC2	0.980
C=CCC(=O)C(=O)C1CCC1	1.656
C=CO[C@H](C=C)/C=C/C(C)=O	2.106
C[C@H](Cc1ccccc1)OO	2.422

**C5H11N3O (±0.018 eV)**

isomer	ΔH relative to the lowest isomer listed (eV)
NC(=O)N1CCNCC1	0.000
C/N=C(\CCN)C(N)=O	0.377
C/N=C(\CN)NC(C)=O	0.422
C=CCNC(=O)NCN	0.443
NN1CCN(C=O)CC1	1.345
[N-]=[N+]=NCCCCCO	2.375

**C12H16ClNSi (±0.011 eV)**

isomer	ΔH relative to the lowest isomer listed (eV)
C[Si](C)(C)/C=C/C=N/c1ccc(Cl)cc1	0.000
C[Si](C)(C)/C=C\C=N\c1ccc(Cl)cc1	0.086
C[Si](C)(C)/C=C/C=N\c1ccc(Cl)cc1	0.111
C[Si](C)(C)/C=C\C=N/c1ccc(Cl)cc1	0.217

**C8H12O4 (±0.01 eV)**

isomer	ΔH relative to the lowest isomer listed (eV)
CCCOC(=O)/C=C/C(=O)OC	0.000
CCCOC(=O)/C=C\C(=O)OC	0.190

**C10H11BrN6OS2 (±0.013 eV)**

isomer	ΔH relative to the lowest isomer listed (eV)
CS[C@](O)([C@H]1S[C@@H]2NC[C@@]21Br)n1nc2nccnc2n1	0.000
CS[C@](O)([C@H]1S[C@H]2NC[C@@]12Br)n1nc2nccnc2n1	0.040
CS[C@](O)([C@@H]1S[C@H]2NC[C@@]21Br)n1nc2nccnc2n1	2.215
CS[C@](O)([C@H]1S[C@H]2NC[C@]12Br)n1nc2nccnc2n1	2.244

**C4H4F3NO (±0.018 eV)**

isomer	ΔH relative to the lowest isomer listed (eV)
N#CCOCC(F)(F)F	0.000
NC1=C[C@H]1OC(F)(F)F	1.167
C=C/C=N/OC(F)(F)F	1.185